Bond dissociation enthalpies of C#CC1CCC(C(N)=O)C1 (calculated, gas phase, 298.15 K, ±0.02 eV):

bond,radicals formed,bond dissociation enthalpy (eV)
C-C,C#CC1C[CH]CC1 + N[C]=O,3.651
C-H,C#C[C]1CCC(C(N)=O)C1 + hydrogen atom ([H]),3.696
C-H,C#CC1CC[C](C(N)=O)C1 + hydrogen atom ([H]),3.909
C-H,C#CC1C[CH]C(C(N)=O)C1 + hydrogen atom ([H]),4.224
C-H,C#CC1[CH]C(C(N)=O)CC1 + hydrogen atom ([H]),4.236
C-H,C#CC1[CH]CC(C(N)=O)C1 + hydrogen atom ([H]),4.275
C-N,C#CC1CCC([C]=O)C1 + amino radical ([NH2]),4.289
N-H,C#CC1CCC(C([NH])=O)C1 + hydrogen atom ([H]),4.863
C-C,[C]#C + NC(=O)C1C[CH]CC1,5.323
C-H,[C]#CC1CCC(C(N)=O)C1 + hydrogen atom ([H]),5.763